## Isomers (calculated, gas phase, 298.15 K)

### C9H9NS (±0.5 kcal/mol)

| isomer | relative enthalpy (kcal/mol) |
| --- | --- |
| CCc1cccc2csnc12 | 0.0 |
| CSc1ccc(C)cc1C#N | 3.7 |
| S/N=C/C=C/c1ccccc1 | 25.1 |

### C11H12O3 (±0.2 kcal/mol)

| isomer | relative enthalpy (kcal/mol) |
| --- | --- |
| O=C(O)/C=C/[C@H](O)Cc1ccccc1 | 0.0 |
| O=C(O)/C=C\[C@H](O)Cc1ccccc1 | 0.6 |

### C6H7BrOS (±0.4 kcal/mol)

| isomer | relative enthalpy (kcal/mol) |
| --- | --- |
| OC[C@H](Br)c1cccs1 | 0.0 |
| OCCc1ccc(Br)s1 | 4.9 |
| BrCOCc1cccs1 | 8.6 |
| BrCSCc1ccco1 | 10.7 |
| CSc1oc(Br)cc1C | 12.6 |
| C#CCCOC(=S)CBr | 46.5 |

### C5H8F2OS (±0.19 kcal/mol)

| isomer | relative enthalpy (kcal/mol) |
| --- | --- |
| C[S@](=O)C/C=C/C(F)F | 0.0 |
| C[S@](=O)C/C=C\C(F)F | 0.8 |

### C3H5BrO2 (±0.16 kcal/mol)

| isomer | relative enthalpy (kcal/mol) |
| --- | --- |
| OOC/C=C/Br | 0.0 |
| OOC/C=C\Br | 0.5 |

### C14H25N5O4S (±0.3 kcal/mol)

| isomer | relative enthalpy (kcal/mol) |
| --- | --- |
| CO[C@H]1NCC[C@H]([C@H](CNc2ncncc2O)[C@@H](O)COCN)S1 | 0.0 |
| CO[C@H]1NCC[C@H]([C@@H](CNc2ncncc2O)[C@H](O)COCN)S1 | 0.3 |
| CO[C@H]1NCC[C@H]([C@@H](CNc2ncncc2O)[C@@H](O)COCN)S1 | 0.5 |